## Calculated conformers (isolated molecules, atoms numbered as in the SMILES, hydrogens last, ±0.4 kJ/mol)

### CC[P@](C)C[C@@](CNN)(OC)c1snc(OC(=O)O)c1Cl

conformer	shape	relative energy (kJ/mol)
1	C1-C2-P3-C4 56°; C2-P3-C5-C6 -75°; P3-C5-C6-C7 -62°; C5-C6-C7-N8 74°; C6-C7-N8-N9 177°	0.0
2	C1-C2-P3-C4 50°; C2-P3-C5-C6 -160°; P3-C5-C6-C7 -59°; C5-C6-C7-N8 -178°; C6-C7-N8-N9 -178°	0.8
3	C1-C2-P3-C4 -72°; C2-P3-C5-C6 -170°; P3-C5-C6-C7 176°; C5-C6-C7-N8 -65°; C6-C7-N8-N9 174°	2.6
4	C1-C2-P3-C4 -82°; C2-P3-C5-C6 -76°; P3-C5-C6-C7 -37°; C5-C6-C7-N8 71°; C6-C7-N8-N9 94°	4.0
5	C1-C2-P3-C4 -71°; C2-P3-C5-C6 -95°; P3-C5-C6-C7 179°; C5-C6-C7-N8 60°; C6-C7-N8-N9 171°	13.4

### C#CCC[C@H](CN)C1CC1

conformer	shape	relative energy (kJ/mol)
1	C2-C3-C4-C5 -56°; C3-C4-C5-C6 -54°; C4-C5-C6-N7 -57°; C5-C6-N7-H19 -69°; C4-C5-C8-C9 -156°	0.0
2	C2-C3-C4-C5 60°; C3-C4-C5-C6 -175°; C4-C5-C6-N7 173°; C5-C6-N7-H19 66°; C4-C5-C8-C9 -85°	0.6
3	C2-C3-C4-C5 176°; C3-C4-C5-C6 -175°; C4-C5-C6-N7 173°; C5-C6-N7-H19 68°; C4-C5-C8-C9 -86°	3.5
4	C2-C3-C4-C5 178°; C3-C4-C5-C6 -177°; C4-C5-C6-N7 63°; C5-C6-N7-H19 168°; C4-C5-C8-C9 -91°	3.6
5	C2-C3-C4-C5 178°; C3-C4-C5-C6 60°; C4-C5-C6-N7 56°; C5-C6-N7-H19 56°; C4-C5-C8-C9 -148°	7.0

### CSc1cc(O)on1

conformer	shape	relative energy (kJ/mol)
1	C1-S2-C3-C4 180°; C4-C5-O6-H13 180°	0.0
2	C1-S2-C3-C4 180°; C4-C5-O6-H13 0°	6.2

### FC(F)(F)C/C=C\Oc1ccccc1

conformer	shape	relative energy (kJ/mol)
1	F1-C2-C5-C6 -177°; C2-C5-C6-C7 -121°; C6-C7-O8-C9 151°; C7-O8-C9-C10 -29°	0.0
2	F1-C2-C5-C6 -59°; C2-C5-C6-C7 -117°; C6-C7-O8-C9 149°; C7-O8-C9-C10 -30°	0.1
3	F1-C2-C5-C6 61°; C2-C5-C6-C7 -129°; C6-C7-O8-C9 153°; C7-O8-C9-C10 151°	0.1
4	F1-C2-C5-C6 -60°; C2-C5-C6-C7 -117°; C6-C7-O8-C9 -154°; C7-O8-C9-C10 -153°	0.6

### C=C[C@](O)(CC1CCC1)OC

conformer	shape	relative energy (kJ/mol)
1	C1-C2-C3-O4 9°; C2-C3-O4-H15 -171°; C2-C3-C5-C6 -177°; C3-C5-C6-C7 -178°; C2-C3-O10-C11 -59°	0.0
2	C1-C2-C3-O4 23°; C2-C3-O4-H15 51°; C2-C3-C5-C6 -61°; C3-C5-C6-C7 78°; C2-C3-O10-C11 178°	1.9

### C#CCC[P@H]C(C)(C)C

conformer	shape	relative energy (kJ/mol)
1	C2-C3-C4-P5 178°; C3-C4-P5-C6 174°; C4-P5-C6-C7 -170°	0.0
2	C2-C3-C4-P5 -66°; C3-C4-P5-C6 180°; C4-P5-C6-C7 -46°	0.5
3	C2-C3-C4-P5 -180°; C3-C4-P5-C6 -101°; C4-P5-C6-C7 62°	2.1
4	C2-C3-C4-P5 67°; C3-C4-P5-C6 179°; C4-P5-C6-C7 -167°	4.1